Electron affinities of radicals, computed (isolated molecules, 298.15 K, from a machine-learned potential, ±0.02 eV)

radical: anion; electron affinity (eV)
CN(C)C1[CH]C(=O)N(C(F)(F)F)C1: CN(C)C1[CH-]C(=O)N(C(F)(F)F)C1; 2.375
CC(CC#N)OP([O])(=O)O: CC(CC#N)OP(=O)([O-])O; 4.792
CN(CBr)C(=O)C[NH]: CN(CBr)C(=O)C[NH-]; 1.588
CC(C)[C]1CC(N)CCC1=O: CC(C)[C-]1CC(N)CCC1=O; 1.648
CC(C)C1CC([NH])CCC1=O: CC(C)C1CC([NH-])CCC1=O; 1.342
CC(C)C1CC(N)C[CH]C1=O: CC(C)C1CC(N)C[CH-]C1=O; 1.784
[NH]C1CCC(C(F)(F)OC(=O)c2cnn[nH]2)OC1: [NH-]C1CCC(C(F)(F)OC(=O)c2cnn[nH]2)OC1; 1.527
NC1CCC(C(F)(F)OC(=O)C2=CN=N[N]2)OC1: NC1CCC(C(F)(F)OC(=O)c2cnn[n-]2)OC1; 4.368
C[Si](C)(C)c1nc([NH])nc(SCBr)n1: C[Si](C)(C)c1nc([NH-])nc(SCBr)n1; 3.483